Proton affinities of CC#CC(C)=S (computed, gas phase, 298.15 K, ±0.4 kcal/mol):

ion formed: atom | proton affinity (kcal/mol)
CC#CC(C)=[SH+]: S | 205.9